**Bond dissociation enthalpies, computed (gas phase, 298.15 K, ±0.03 eV)**

**N#Cc1ccc([SiH2]OCC(F)F)cc1**

bond  radicals formed                                      bond dissociation enthalpy (eV)
C-C   [CH2]O[SiH2]c1ccc(C#N)cc1 + F[CH]F                   3.996
Si-H  N#Cc1ccc([SiH]OCC(F)F)cc1 + [H] (hydrogen atom)      4.039
C-H   N#Cc1ccc([SiH2]O[CH]C(F)F)cc1 + [H] (hydrogen atom)  4.211
C-O   N#Cc1ccc([SiH2][O])cc1 + [CH2]C(F)F                  4.226
C-Si  N#Cc1cc[c]cc1 + FC(F)CO[SiH2]                        4.441
C-H   N#Cc1ccc([SiH2]OC[C](F)F)cc1 + [H] (hydrogen atom)   4.443
C-H   N#Cc1c[c]c([SiH2]OCC(F)F)cc1 + [H] (hydrogen atom)   4.860
C-H   N#Cc1[c]cc([SiH2]OCC(F)F)cc1 + [H] (hydrogen atom)   4.959
O-Si  N#Cc1ccc([SiH2])cc1 + [O]CC(F)F                      4.974
C-F   N#Cc1ccc([SiH2]OC[CH]F)cc1 + [F] (fluorine atom)     5.231
C-C   [C]#N + FC(F)CO[SiH2]c1cc[c]cc1                      5.758

**NC(=O)c1nc(C2CC2)co1**

bond  radicals formed                                bond dissociation enthalpy (eV)
C-H   NC(=O)c1nc([C]2CC2)co1 + [H] (hydrogen atom)   4.392
C-N   [NH2] (amino radical) + O=[C]c1nc(C2CC2)co1    4.478
C-C   N[C]=O + [c]1nc(C2CC2)co1                      4.643
C-H   NC(=O)c1nc(C2[CH]C2)co1 + [H] (hydrogen atom)  4.786
N-H   [NH]C(=O)c1nc(C2CC2)co1 + [H] (hydrogen atom)  5.011
C-C   NC(=O)c1n[c]co1 + [CH]1CC1                     5.275
C-H   NC(=O)c1nc(C2CC2)[c]o1 + [H] (hydrogen atom)   5.286

**CC(C[Si](C)(C)C)OC(=O)C[N+](=O)[O-]**

bond  radicals formed                                                bond dissociation enthalpy (eV)
C-N   [CH2]C(=O)OC(C)C[Si](C)(C)C + O=[N+][O-]                       2.277
C-C   CC(C[Si](C)(C)C)O[C]=O + [CH2][N+](=O)[O-]                     3.824
C-C   C[CH]OC(=O)C[N+](=O)[O-] + [CH2][Si](C)(C)C                    3.825
C-C   [CH3] (methyl radical) + C[Si](C)(C)C[CH]OC(=O)C[N+](=O)[O-]   3.831
C-Si  [CH2]C(C)OC(=O)C[N+](=O)[O-] + C[Si](C)C                       3.989
C-Si  CC(C[Si](C)C)OC(=O)C[N+](=O)[O-] + [CH3] (methyl radical)      4.053
C-O   C[CH]C[Si](C)(C)C + [O]C(=O)C[N+](=O)[O-]                      4.068
C-H   C[C](C[Si](C)(C)C)OC(=O)C[N+](=O)[O-] + [H] (hydrogen atom)    4.199
C-H   CC([CH][Si](C)(C)C)OC(=O)C[N+](=O)[O-] + [H] (hydrogen atom)   4.246
C-H   CC(C[Si](C)(C)C)OC(=O)[CH][N+](=O)[O-] + [H] (hydrogen atom)   4.288
C-H   [CH2][Si](C)(C)CC(C)OC(=O)C[N+](=O)[O-] + [H] (hydrogen atom)  4.356
C-O   CC([O])C[Si](C)(C)C + O=[C]C[N+](=O)[O-]                       4.441
C-H   [CH2]C(C[Si](C)(C)C)OC(=O)C[N+](=O)[O-] + [H] (hydrogen atom)  4.481